Reaction thermochemistry (calculated, isolated molecules, 298.15 K, ±3 kJ/mol)

reaction: type | heat of reaction (kJ/mol) | Gibbs energy of reaction (kJ/mol) | log10 K
NC(=O)CCCB(O)O + C -> CB(O)O + CCCC(N)=O: exchange of groups with methane | 21 | 1 | -0.2
NC(=O)CCCB(O)O + C -> CCCCB(O)O + NC=O: exchange of groups with methane | 57 | 42 | -7.3
NC(=O)CCCC(N)=O + O -> N + NC(=O)CCCC(=O)O: hydrolysis of the C(=O)-N bond | 10 | 6 | -1.0
NC(=O)CCCC(N)=O + ClCl -> NC(=O)CCC(Cl)C(N)=O + Cl: chlorination of a saturated carbon | -122 | -119 | 20.8
NC(=O)CCCC1CC1 + ClCl -> NC(=O)CCCC1(Cl)CC1 + Cl: chlorination of a saturated carbon | -132 | -127 | 22.3
NC(=O)CCCC1CC1 + [H][H] -> CC(C)CCCC(N)=O: opening of the three-membered ring with hydrogen | -155 | -124 | 21.7
NC(=O)CCCCCO + ClCl -> NC(=O)CC(Cl)CCCO + Cl: chlorination of a saturated carbon | -131 | -131 | 23.0
NC(=O)CCCCCO + C -> CCC(N)=O + CCCCO: exchange of groups with methane | 16 | -2 | 0.3
NC(=O)CCCCCl + O -> NC(=O)CCCCO + Cl: exchange of chlorine for hydroxyl | 17 | 23 | -4.1
NC(=O)CCCCCl + O -> N + O=C(O)CCCCCl: hydrolysis of the C(=O)-N bond | 3 | 4 | -0.8
NC(=O)CCCCF + C -> CCCCC(N)=O + CF: exchange of groups with methane | 28 | 19 | -3.3
NC(=O)CCCCF + O -> N + O=C(O)CCCCF: hydrolysis of the C(=O)-N bond | 3 | 1 | -0.2